# Deprotonation enthalpies of CC#CCC=NO, calculated (isolated molecules, 298.15 K, from a machine-learned potential, ±0.019 eV)

{"ion_formed": "CC#CCC=N[O-]", "atom": "O", "deprotonation_enthalpy_ev": 15.620}